## Conformers, calculated (gas phase, atoms numbered as in the SMILES, hydrogens last, ±0.004 eV)

### COc1ccc(C2=C[C@H](C(F)F)C2)cc1

{"conformer": "1", "shape": "C1-O2-C3-C4 0°; C5-C6-C7-C8 1°; C8-C9-C10-F11 72°", "relative_energy_ev": 0.000}
{"conformer": "2", "shape": "C1-O2-C3-C4 0°; C5-C6-C7-C8 -180°; C8-C9-C10-F11 -53°", "relative_energy_ev": 0.032}

### COc1ccc(C2=C[C@H](CC#N)C2)cc1

{"conformer": "1", "shape": "C1-O2-C3-C4 -180°; C5-C6-C7-C8 1°; C8-C9-C10-C11 -169°", "relative_energy_ev": 0.000}
{"conformer": "2", "shape": "C1-O2-C3-C4 0°; C5-C6-C7-C8 -3°; C8-C9-C10-C11 -169°", "relative_energy_ev": 0.011}
{"conformer": "3", "shape": "C1-O2-C3-C4 1°; C5-C6-C7-C8 -1°; C8-C9-C10-C11 69°", "relative_energy_ev": 0.013}
{"conformer": "4", "shape": "C1-O2-C3-C4 -180°; C5-C6-C7-C8 -178°; C8-C9-C10-C11 -51°", "relative_energy_ev": 0.030}

### COc1ccc(C2=C[C@H](CC(=O)O)C2)cc1

{"conformer": "1", "shape": "C1-O2-C3-C4 0°; C5-C6-C7-C8 -179°; C8-C9-C10-C11 70°; C9-C10-C11-O12 3°; C10-C11-O13-H26 -180°", "relative_energy_ev": 0.000}
{"conformer": "2", "shape": "C1-O2-C3-C4 0°; C5-C6-C7-C8 -178°; C8-C9-C10-C11 -171°; C9-C10-C11-O12 2°; C10-C11-O13-H26 -179°", "relative_energy_ev": 0.002}
{"conformer": "3", "shape": "C1-O2-C3-C4 180°; C5-C6-C7-C8 -3°; C8-C9-C10-C11 -47°; C9-C10-C11-O12 -84°; C10-C11-O13-H26 -177°", "relative_energy_ev": 0.033}
{"conformer": "4", "shape": "C1-O2-C3-C4 180°; C5-C6-C7-C8 -178°; C8-C9-C10-C11 71°; C9-C10-C11-O12 -89°; C10-C11-O13-H26 -177°", "relative_energy_ev": 0.042}

### COc1ccc(C2=C[C@H](CCO)C2)cc1

{"conformer": "1", "shape": "C1-O2-C3-C4 0°; C5-C6-C7-C8 -178°; C8-C9-C10-C11 71°; C9-C10-C11-O12 63°; C10-C11-O12-H27 180°", "relative_energy_ev": 0.000}
{"conformer": "2", "shape": "C1-O2-C3-C4 0°; C5-C6-C7-C8 -2°; C8-C9-C10-C11 -46°; C9-C10-C11-O12 71°; C10-C11-O12-H27 -68°", "relative_energy_ev": 0.000}
{"conformer": "3", "shape": "C1-O2-C3-C4 0°; C5-C6-C7-C8 -179°; C8-C9-C10-C11 70°; C9-C10-C11-O12 66°; C10-C11-O12-H27 -65°", "relative_energy_ev": 0.009}
{"conformer": "4", "shape": "C1-O2-C3-C4 180°; C5-C6-C7-C8 1°; C8-C9-C10-C11 -179°; C9-C10-C11-O12 63°; C10-C11-O12-H27 179°", "relative_energy_ev": 0.012}
{"conformer": "5", "shape": "C1-O2-C3-C4 -180°; C5-C6-C7-C8 1°; C8-C9-C10-C11 -174°; C9-C10-C11-O12 178°; C10-C11-O12-H27 59°", "relative_energy_ev": 0.013}

### COc1ccc(C2=C[C@H](N)C2)cc1

{"conformer": "1", "shape": "C1-O2-C3-C4 180°; C5-C6-C7-C8 0°; C8-C9-N10-H21 -173°", "relative_energy_ev": 0.000}
{"conformer": "2", "shape": "C1-O2-C3-C4 -1°; C5-C6-C7-C8 -2°; C8-C9-N10-H21 -172°", "relative_energy_ev": 0.008}
{"conformer": "3", "shape": "C1-O2-C3-C4 -180°; C5-C6-C7-C8 -1°; C8-C9-N10-H21 -41°", "relative_energy_ev": 0.009}
{"conformer": "4", "shape": "C1-O2-C3-C4 -179°; C5-C6-C7-C8 180°; C8-C9-N10-H21 66°", "relative_energy_ev": 0.074}

### COc1ccc(C2=C[C@H](NC(C)=O)C2)cc1

{"conformer": "1", "shape": "C1-O2-C3-C4 1°; C5-C6-C7-C8 -179°; C8-C9-N10-C11 173°; C9-N10-C11-C12 177°", "relative_energy_ev": 0.000}
{"conformer": "2", "shape": "C1-O2-C3-C4 1°; C5-C6-C7-C8 179°; C8-C9-N10-C11 162°; C9-N10-C11-C12 179°", "relative_energy_ev": 0.000}
{"conformer": "3", "shape": "C1-O2-C3-C4 179°; C5-C6-C7-C8 -1°; C8-C9-N10-C11 164°; C9-N10-C11-C12 180°", "relative_energy_ev": 0.002}
{"conformer": "4", "shape": "C1-O2-C3-C4 180°; C5-C6-C7-C8 2°; C8-C9-N10-C11 179°; C9-N10-C11-C12 -12°", "relative_energy_ev": 0.082}
{"conformer": "5", "shape": "C1-O2-C3-C4 1°; C5-C6-C7-C8 0°; C8-C9-N10-C11 178°; C9-N10-C11-C12 -12°", "relative_energy_ev": 0.090}